A distorted molecule, computed positions (Å) and forces (eV/Å, ±0.009). Atoms in the order of the SMILES, hydrogens last

NCCCC(F)F:

Energy above the relaxed shape: 2.41 eV

{"atoms": ["N", "C", "C", "C", "C", "F", "F", "H", "H", "H", "H", "H", "H", "H", "H", "H"],
 "positions": [[1.2, 1.21, 0.64], [1.4, 0.35, -0.6], [0.37, -0.92, -0.41], [-1.04, -0.52, -0.52], [-1.69, 0.26, 0.73], [-1.43, -0.47, 1.78], [-2.9, 0.38, 0.61], [1.82, 1.89, 0.53], [1.42, 0.61, 1.49], [2.29, -0.12, -0.57], [1.06, 0.87, -1.43], [0.65, -1.36, 0.37], [0.72, -1.53, -1.3], [-1.17, 0.15, -1.46], [-1.68, -1.47, -0.6], [-1.2, 1.14, 0.8]],
 "forces": [[-2.36, -4.67, 0.03], [-4.7, -1.71, 4.68], [1.21, 4.77, -8.14], [-2.95, 0.32, -0.54], [6.2, -2.55, -3.78], [0.59, -1.75, 3.0], [-6.97, 0.71, -0.83], [3.15, 3.6, 0.3], [-0.13, 1.26, -1.46], [3.15, -0.76, -0.76], [0.0, 1.19, -1.97], [1.85, -3.71, 6.54], [-0.88, 0.2, 0.97], [-0.08, -1.28, 1.57], [0.64, 1.39, -0.21], [1.28, 2.99, 0.6]]}